Bonds broken and formed, calculated (isolated molecules, 298.15 K, bond dissociation enthalpies in kcal/mol, machine-learned potential, ±0.6 kcal/mol)

C=CCOC=Cc1cccs1 + OO -> O + C=C(O)COC=Cc1cccs1
Broken: H-C in C=CCOC=Cc1cccs1 109.8, O-O in OO 50.1
Formed: H-O in O 118.6, C-O in C=C(O)COC=Cc1cccs1 111.9
ΔH = 159.9 - 230.5 = -70.6 kcal/mol